## Electron affinities of radicals, computed (gas phase, 298.15 K, machine-learned potential, ±2 kJ/mol)

radical: anion, electron affinity (kJ/mol)
COC(=O)[CH]NS(=O)(=O)CS(C)(=O)=O: COC(=O)[CH-]NS(=O)(=O)CS(C)(=O)=O, 232
COC(=O)C[N]S(=O)(=O)CS(C)(=O)=O: COC(=O)C[N-]S(=O)(=O)CS(C)(=O)=O, 376
COC(=O)CNS(=O)(=O)[CH]S(C)(=O)=O: COC(=O)CNS(=O)(=O)[CH-]S(C)(=O)=O, 330
[CH2]S(=O)(=O)CS(=O)(=O)NCC(=O)OC: [CH2-]S(=O)(=O)CS(=O)(=O)NCC(=O)OC, 272